Reaction energies, computed (isolated molecules, 298.15 K, machine-learned potential, ±0.8 kcal/mol)

{"reaction": "C=Cc1cccc(C(=O)CC(N)=O)c1 + C=CC=C -> NC(=O)CC(=O)c1cccc(C2CC=CCC2)c1", "reaction_enthalpy_kcal_per_mol": -37.3}
{"reaction": "NCOc1cccc(CN)c1 + ClCl -> NCOc1cccc(C(N)Cl)c1 + Cl", "reaction_enthalpy_kcal_per_mol": -34.0}